Calculated electron affinities of radicals (isolated molecules, 298.15 K, machine-learned potential, ±0.5 kcal/mol):

radical: anion, electron affinity (kcal/mol)
[O]C(=O)c1ccncc1: O=C([O-])c1ccncc1, 90.7
N#C[CH]C=NCB(O)O: N#C[CH-]C=NCB(O)O, 61.3
N#CCC=NCB([O])O: N#CCC=NCB([O-])O, 84.3
[C]#Cc1cc(CO)on1: [C-]#Cc1cc(CO)on1, 84.7
C#Cc1cc(C[O])on1: C#Cc1cc(C[O-])on1, 60.4
CP(C)C=CC=C[NH]: CP(C)C=CC=C[NH-], 41.9